Geometry and vibrations of COc1ccc(COC=O)cc1, C9H10O3 (computed, gas phase, Å, at the energy minimum)

Harmonic vibrations (cm^-1): 31, 60, 86, 115, 186, 209, 261, 286, 326, 378, 388, 424, 475, 525, 582, 646, 725, 764, 778, 828, 837, 863, 922, 965, 979, 1007, 1033, 1045, 1082, 1132, 1183, 1194, 1199, 1214, 1251, 1284, 1302, 1338, 1362, 1399, 1408, 1459, 1480, 1498, 1507, 1518, 1558, 1631, 1665, 1779, 3024, 3076, 3092, 3094, 3153, 3161, 3177, 3196, 3208, 3224
Zero-point energy: 110.9 kcal/mol
Entropy at 298.15 K (vibrations below 60 cm^-1 counted as 60): 436.3 J/(mol K)
Rotational constants (GHz): 2.311, 0.472, 0.418

22
COc1ccc(COC=O)cc1
H 1.618 0.040 -4.256
C -1.198 -0.423 1.221
H 0.530 -1.681 1.523
C 0.441 1.020 -0.528
O -2.069 -1.052 2.050
H -1.278 -2.971 2.050
H 2.356 1.695 -1.226
O 2.664 -0.273 -2.543
C 0.928 -0.096 0.142
O 1.115 1.346 -2.848
H -2.724 0.988 0.728
H -2.420 -2.544 3.343
C -0.885 1.405 -0.310
C -1.700 0.695 0.551
C 1.855 0.301 -3.221
H -0.755 -1.928 3.396
C -1.589 -2.188 2.743
C 0.120 -0.821 1.016
C 1.303 1.789 -1.479
H -1.279 2.273 -0.822
H 1.020 2.837 -1.504
H 1.948 -0.412 -0.027